## Computed bond dissociation enthalpy by substituent (isolated molecules, 298.15 K, ±2 kJ/mol)

substituent,molecule,product,bond dissociation enthalpy (kJ/mol)
isopropenyl,C=C(C)PCN,C=C(C)P[CH]N + [H],360
mercapto,NCPS,N[CH]PS + [H],361
H,NCP,N[CH]P + [H],364
4-aminophenyl,NCPc1ccc(N)cc1,N[CH]Pc1ccc(N)cc1 + [H],365
methyl,CPCN,CP[CH]N + [H],366
hydroxy,NCPO,N[CH]PO + [H],371

substituent	molecule	product	bond dissociation enthalpy (kJ/mol)
dimethylamino	CN(C)CC(=O)O	CN(C)[CH]C(=O)O + [H]	342
4-methoxyphenyl	COc1ccc(CC(=O)O)cc1	COc1ccc([CH]C(=O)O)cc1 + [H]	344
4-chlorophenyl	O=C(O)Cc1ccc(Cl)cc1	O=C(O)[CH]c1ccc(Cl)cc1 + [H]	350
mercapto	O=C(O)CS	O=C(O)[CH]S + [H]	350
acetamido	CC(=O)NCC(=O)O	CC(=O)N[CH]C(=O)O + [H]	351
cyclopropyl	carboxymethylcyclopropane, O=C(O)CC1CC1	O=C(O)[CH]C1CC1 + [H]	377
acetyl	CC(=O)CC(=O)O	CC(=O)[CH]C(=O)O + [H]	381
methoxycarbonyl	COC(=O)CC(=O)O	COC(=O)[CH]C(=O)O + [H]	389
methyl	propionic acid, CCC(=O)O	C[CH]C(=O)O + [H]	392
isopropyl	CC(C)CC(=O)O	CC(C)[CH]C(=O)O + [H]	395
allyl	C=CCCC(=O)O	C=CC[CH]C(=O)O + [H]	395
tert-butyl	CC(C)(C)CC(=O)O	CC(C)(C)[CH]C(=O)O + [H]	396
methoxymethyl	COCCC(=O)O	COC[CH]C(=O)O + [H]	399
chloromethyl	O=C(O)CCCl	O=C(O)[CH]CCl + [H]	399
propargyl	C#CCCC(=O)O	C#CC[CH]C(=O)O + [H]	399
silyl	O=C(O)C[SiH3]	O=C(O)[CH][SiH3] + [H]	400
carboxymethyl	O=C(O)CCC(=O)O	O=C(O)[CH]CC(=O)O + [H]	400
dihydroxyboryl	O=C(O)CB(O)O	O=C(O)[CH]B(O)O + [H]	404
H	acetic acid, CC(=O)O	[CH2]C(=O)O + [H]	413
trifluoromethyl	O=C(O)CC(F)(F)F	O=C(O)[CH]C(F)(F)F + [H]	420

substituent,molecule,product,bond dissociation enthalpy (kJ/mol)
phenyl,CC(=O)OCCCCCc1ccccc1,[CH2]CCCOC(C)=O + [CH2]c1ccccc1,329
dimethylamino,CC(=O)OCCCCCN(C)C,[CH2]CCCOC(C)=O + [CH2]N(C)C,338
formyl,CC(=O)OCCCCCC=O,[CH2]CCCOC(C)=O + [CH2]C=O,346
acetyl,CC(=O)CCCCCOC(C)=O,[CH2]C(C)=O + [CH2]CCCOC(C)=O,351
mercapto,CC(=O)OCCCCCS,[CH2]CCCOC(C)=O + [CH2]S,352
acetamido,CC(=O)NCCCCCOC(C)=O,[CH2]NC(C)=O + [CH2]CCCOC(C)=O,354
methoxycarbonyl,COC(=O)CCCCCOC(C)=O,[CH2]C(=O)OC + [CH2]CCCOC(C)=O,360
cyclopropyl,CC(=O)OCCCCCC1CC1,[CH2]CCCOC(C)=O + [CH2]C1CC1,361
carboxy,CC(=O)OCCCCCC(=O)O,[CH2]CCCOC(C)=O + [CH2]C(=O)O,362
carbamoyl,CC(=O)OCCCCCC(N)=O,[CH2]CCCOC(C)=O + [CH2]C(N)=O,366
methyl,CCCCCCOC(C)=O,[CH2]C + [CH2]CCCOC(C)=O,371
isopropyl,CC(=O)OCCCCCC(C)C,[CH2]CCCOC(C)=O + [CH2]C(C)C,371
tert-butyl,CC(=O)OCCCCCC(C)(C)C,[CH2]CCCOC(C)=O + [CH2]C(C)(C)C,372
chloro,CC(=O)OCCCCCCl,[CH2]CCCOC(C)=O + [CH2]Cl,372
hydroxymethyl,CC(=O)OCCCCCCO,[CH2]CCCOC(C)=O + [CH2]CO,372
aminomethyl,CC(=O)OCCCCCCN,[CH2]CCCOC(C)=O + [CH2]CN,373
benzyl,CC(=O)OCCCCCCc1ccccc1,[CH2]CCCOC(C)=O + [CH2]Cc1ccccc1,374
bromo,CC(=O)OCCCCCBr,[CH2]CCCOC(C)=O + [CH2]Br,377
nitro,CC(=O)OCCCCC[N+](=O)[O-],[CH2]CCCOC(C)=O + [CH2][N+](=O)[O-],380
fluoro,CC(=O)OCCCCCF,[CH2]CCCOC(C)=O + [CH2]F,384